# Calculated geometry and vibrations of CC#C[C@H](O)/C=C\C(=O)[Si](C)(C)C, C10H16O2Si (isolated molecules, Å, at the energy minimum)

Vibrational wavenumbers, cm⁻¹: 17, 30, 45, 64, 77, 107, 137, 148, 152, 164, 165, 172, 185, 206, 227, 235, 271, 317, 322, 358, 396, 443, 525, 602, 620, 640, 670, 684, 706, 713, 738, 768, 772, 790, 867, 869, 873, 900, 947, 995, 1056, 1057, 1064, 1088, 1166, 1228, 1285, 1289, 1296, 1312, 1351, 1418, 1423, 1454, 1459, 1460, 1466, 1470, 1477, 1487, 1490, 1493, 1626, 1672, 2310, 3027, 3028, 3032, 3046, 3079, 3109, 3113, 3114, 3115, 3118, 3119, 3123, 3124, 3151, 3174, 3649
Zero-point energy: 615.7 kJ/mol
Entropy at 298.15 K (vibrations below 60 cm^-1 counted as 60): 565.0 J/(mol K)
Rotational constants (GHz): 0.895, 0.480, 0.392

29
CC#C[C@H](O)/C=C\C(=O)[Si](C)(C)C
C 1.560 -1.029 2.199
O -1.558 0.361 0.932
H -1.232 1.055 2.636
Si -0.851 -0.108 -1.635
H -0.593 -2.234 -0.431
C 0.128 0.832 -2.916
H -0.323 1.800 -3.137
H 1.152 1.003 -2.583
H 1.308 1.911 3.401
C -0.055 -1.747 -1.245
H -3.085 0.637 -2.400
H -3.200 -0.749 -1.313
C 1.145 0.082 2.418
C -2.630 -0.318 -2.136
H 0.982 -1.615 -0.932
O -0.632 1.455 3.285
H -2.717 -0.982 -2.997
C 0.642 1.443 2.678
H 0.172 0.269 -3.849
C 2.041 -2.383 1.940
H 2.426 -2.837 2.851
H 1.234 -3.009 1.561
H 1.311 3.157 1.437
C -0.850 0.833 0.042
H 2.840 -2.375 1.201
H 0.165 2.664 -0.580
C 0.677 2.279 1.410
H -0.069 -2.409 -2.112
C 0.012 2.015 0.275